## Bonds broken and formed (computed, isolated molecules, 298.15 K, bond dissociation enthalpies in kJ/mol, machine-learned potential, ±1.9 kJ/mol)

C=CCOC(=O)O + O -> C=CCO + O=C(O)O
Broken: C-O in C=CCOC(=O)O 312, O-H in O 496
Formed: C-O in C=CCO 331, O-H in O=C(O)O 462
ΔH = 808 - 793 = 15 kJ/mol